Conformers (calculated, gas phase, atoms numbered as in the SMILES, hydrogens last, from a machine-learned potential, ±0.4 kJ/mol)

CC#CCSCCOC:

| conformer | shape | energy above the lowest (kJ/mol) |
| --- | --- | --- |
| 1 | C3-C4-S5-C6 60°; C4-S5-C6-C7 83°; S5-C6-C7-O8 -67°; C6-C7-O8-C9 178° | 0.00 |
| 2 | C3-C4-S5-C6 57°; C4-S5-C6-C7 76°; S5-C6-C7-O8 -68°; C6-C7-O8-C9 -79° | 2.21 |
| 3 | C3-C4-S5-C6 -60°; C4-S5-C6-C7 97°; S5-C6-C7-O8 180°; C6-C7-O8-C9 -180° | 3.68 |
| 4 | C3-C4-S5-C6 51°; C4-S5-C6-C7 68°; S5-C6-C7-O8 -178°; C6-C7-O8-C9 -75° | 5.38 |
| 5 | C3-C4-S5-C6 61°; C4-S5-C6-C7 -178°; S5-C6-C7-O8 -179°; C6-C7-O8-C9 180° | 5.50 |

O=C(O)C/C=N/C(=O)CCl:

| conformer | shape | energy above the lowest (kJ/mol) |
| --- | --- | --- |
| 1 | O1-C2-O3-H11 0°; O1-C2-C4-C5 -11°; C2-C4-C5-N6 -136°; C5-N6-C7-O8 59°; N6-C7-C9-Cl10 54° | 0.00 |
| 2 | O1-C2-O3-H11 0°; O1-C2-C4-C5 2°; C2-C4-C5-N6 126°; C5-N6-C7-O8 -50°; N6-C7-C9-Cl10 -179° | 1.64 |
| 3 | O1-C2-O3-H11 0°; O1-C2-C4-C5 140°; C2-C4-C5-N6 -122°; C5-N6-C7-O8 61°; N6-C7-C9-Cl10 56° | 2.48 |
| 4 | O1-C2-O3-H11 -177°; O1-C2-C4-C5 170°; C2-C4-C5-N6 6°; C5-N6-C7-O8 44°; N6-C7-C9-Cl10 59°; hydrogen bond O3-H···N6 1.79 Å | 5.24 |
| 5 | O1-C2-O3-H11 179°; O1-C2-C4-C5 -179°; C2-C4-C5-N6 3°; C5-N6-C7-O8 -41°; N6-C7-C9-Cl10 -51°; hydrogen bond O3-H···N6 1.79 Å | 5.25 |